Dumbbell cut from silver, Ag26, calculated:

Root-mean-square spreads of the atoms along three axes (Å): as cut 7.6 × 1.4 × 1.4, relaxed 3.0 × 2.0 × 1.4

Energy released: 10.1 eV, error not measured

As cut (Å):
Ag (-10.16, -2.00, -0.01); Ag (-10.14, 0.02, 2.03); Ag (-10.17, 2.07, -0.03); Ag (-8.09, -2.03, 2.05); Ag (-8.15, 0.03, -0.02); Ag (-8.09, -0.03, 4.06); Ag (-8.10, 2.02, 2.02); Ag (-6.12, -2.06, 0.01); Ag (-6.06, -0.03, 2.04); Ag (-6.12, 2.02, 0.01); Ag (-4.07, -0.02, -0.02); Ag (-2.01, -0.00, 2.05); Ag (-0.01, -0.02, -0.01); Ag (2.02, 0.02, 2.04); Ag (4.06, 0.01, -0.03); Ag (6.09, -2.03, 0.02); Ag (6.10, -0.00, 2.03); Ag (6.08, 2.01, -0.01); Ag (8.14, -2.04, 2.04); Ag (8.11, -0.01, -0.01); Ag (8.12, 0.02, 4.06); Ag (8.12, 1.94, 2.03); Ag (10.17, -2.02, 0.01); Ag (10.14, 0.02, -2.03); Ag (10.17, -0.01, 1.98); Ag (10.14, 1.99, -0.02)

Relaxed (Å):
Ag (-2.46, 0.29, 0.01); Ag (-4.17, 1.53, 1.75); Ag (-4.48, 1.67, -1.07); Ag (-2.43, -1.01, 2.40); Ag (-1.98, 1.77, -2.26); Ag (-1.49, 1.83, 2.32); Ag (-2.53, 3.20, 0.17); Ag (-0.38, -0.41, -1.62); Ag (0.07, 2.21, -0.07); Ag (-0.76, 4.18, -1.73); Ag (0.75, 2.00, -2.74); Ag (2.84, 2.54, 0.37); Ag (2.08, 0.36, -0.99); Ag (-0.46, -0.02, 4.01); Ag (-0.03, -0.30, 1.17); Ag (1.68, -4.57, 1.41); Ag (0.10, -2.57, 2.56); Ag (1.31, 1.65, 2.51); Ag (2.54, -3.39, 3.75); Ag (1.49, -2.17, -0.01); Ag (0.51, -2.36, 5.28); Ag (2.09, -0.69, 3.74); Ag (3.77, -2.87, 1.37); Ag (4.09, -1.49, -0.91); Ag (4.66, -1.46, 3.48); Ag (3.35, -0.06, 1.39)